**Calculated effects of one substituent (gas phase, 298.15 K, ±0.02 eV)**

**Addition of bromine to the C=C bond with BrBr**

{"substituent": "silyl", "molecule": "O=C1C=CCC([SiH3])C1", "product": "O=C1CC([SiH3])CC(Br)C1Br", "reaction_enthalpy_ev": -1.067}
{"substituent": "tert-butyl", "molecule": "CC(C)(C)C1CC=CC(=O)C1", "product": "CC(C)(C)C1CC(=O)C(Br)C(Br)C1", "reaction_enthalpy_ev": -1.062}
{"substituent": "methyl", "molecule": "CC1CC=CC(=O)C1", "product": "CC1CC(=O)C(Br)C(Br)C1", "reaction_enthalpy_ev": -1.056}
{"substituent": "carboxymethyl", "molecule": "O=C(O)CC1CC=CC(=O)C1", "product": "O=C(O)CC1CC(=O)C(Br)C(Br)C1", "reaction_enthalpy_ev": -1.036}
{"substituent": "chloro", "molecule": "O=C1C=CCC(Cl)C1", "product": "O=C1CC(Cl)CC(Br)C1Br", "reaction_enthalpy_ev": -0.931}

**Bond dissociation enthalpy**

{"substituent": "cyclopropyl", "molecule": "C1CC1C1CCN(C2CC2)C1", "product": "[CH]1CC(C2CC2)CN1C1CC1 + [H]", "bond_dissociation_enthalpy_ev": 3.953}
{"substituent": "fluoro", "molecule": "FC1CCN(C2CC2)C1", "product": "FC1C[CH]N(C2CC2)C1 + [H]", "bond_dissociation_enthalpy_ev": 3.970}
{"substituent": "methoxycarbonyl", "molecule": "COC(=O)C1CCN(C2CC2)C1", "product": "COC(=O)C1C[CH]N(C2CC2)C1 + [H]", "bond_dissociation_enthalpy_ev": 3.991}
{"substituent": "bromo", "molecule": "BrC1CCN(C2CC2)C1", "product": "BrC1C[CH]N(C2CC2)C1 + [H]", "bond_dissociation_enthalpy_ev": 4.012}
{"substituent": "methylsulfonyl", "molecule": "CS(=O)(=O)C1CCN(C2CC2)C1", "product": "CS(=O)(=O)C1C[CH]N(C2CC2)C1 + [H]", "bond_dissociation_enthalpy_ev": 4.045}

{"substituent": "cyanomethyl", "molecule": "C=CC(CC#N)OC(=O)CP(C)C", "product": "[CH]=CC(CC#N)OC(=O)CP(C)C + [H]", "bond_dissociation_enthalpy_ev": 4.834}
{"substituent": "methylthio", "molecule": "C=CC(OC(=O)CP(C)C)SC", "product": "[CH]=CC(OC(=O)CP(C)C)SC + [H]", "bond_dissociation_enthalpy_ev": 4.851}
{"substituent": "H", "molecule": "C=CCOC(=O)CP(C)C", "product": "[CH]=CCOC(=O)CP(C)C + [H]", "bond_dissociation_enthalpy_ev": 4.855}
{"substituent": "phenyl", "molecule": "C=CC(OC(=O)CP(C)C)c1ccccc1", "product": "[CH]=CC(OC(=O)CP(C)C)c1ccccc1 + [H]", "bond_dissociation_enthalpy_ev": 4.856}
{"substituent": "mercapto", "molecule": "C=CC(S)OC(=O)CP(C)C", "product": "[CH]=CC(S)OC(=O)CP(C)C + [H]", "bond_dissociation_enthalpy_ev": 4.867}